**Bonds broken and formed (calculated, isolated molecules, 298.15 K, bond dissociation enthalpies in kJ/mol, machine-learned potential, ±2 kJ/mol)**

CC(CO)P(=O)(O)O + bromine (BrBr) -> CC(Br)P(=O)(O)O + OCBr: ΔH -9.3 kJ/mol
  broken: C-C in CC(CO)P(=O)(O)O 363.4, Br-Br in bromine (BrBr) 192.5
  formed: C-Br in CC(Br)P(=O)(O)O 277.7, C-Br in OCBr 287.5

CC(CS(C)(=O)=O)C(C)(C)C + methane (C) -> CC(C)C(C)(C)C + dimethyl sulfone (CS(C)(=O)=O): ΔH 13.2 kJ/mol
  broken: C-C in CC(CS(C)(=O)=O)C(C)(C)C 375.3, C-H in methane (C) 438.0
  formed: C-C in CC(C)C(C)(C)C 362.4, C-H in dimethyl sulfone (CS(C)(=O)=O) 437.7

CC(CS(C)(=O)=O)C(F)(F)F + chloromethane (CCl) -> CCS(C)(=O)=O + CC(Cl)C(F)(F)F: ΔH 0.2 kJ/mol
  broken: C-C in CC(CS(C)(=O)=O)C(F)(F)F 383.8, C-Cl in chloromethane (CCl) 349.7
  formed: C-C in CCS(C)(=O)=O 390.5, C-Cl in CC(Cl)C(F)(F)F 342.8